# Computed conformers (isolated molecules, atoms numbered as in the SMILES, hydrogens last, ±0.4 kJ/mol)

## Fc1ccncc1/C=N/c1c(C(F)(F)F)ccc2c1OCCCC2

| conformer | shape | energy above the lowest (kJ/mol) |
| --- | --- | --- |
| 1 | C6-C7-C8-N9 0°; C8-N9-C10-C11 130°; C10-C11-C12-F13 64° | 0.0 |
| 2 | C6-C7-C8-N9 5°; C8-N9-C10-C11 128°; C10-C11-C12-F13 -174° | 3.3 |
| 3 | C6-C7-C8-N9 -180°; C8-N9-C10-C11 -130°; C10-C11-C12-F13 55° | 8.8 |
| 4 | C6-C7-C8-N9 -1°; C8-N9-C10-C11 123°; C10-C11-C12-F13 -57° | 12.8 |

## Fc1ccncc1/C=N\c1c(C(F)(F)F)ccc2c1OCCCC2

| conformer | shape | energy above the lowest (kJ/mol) |
| --- | --- | --- |
| 1 | C6-C7-C8-N9 -43°; C8-N9-C10-C11 124°; C10-C11-C12-F13 -55° | 0.0 |
| 2 | C6-C7-C8-N9 37°; C8-N9-C10-C11 -117°; C10-C11-C12-F13 176° | 1.8 |
| 3 | C6-C7-C8-N9 135°; C8-N9-C10-C11 126°; C10-C11-C12-F13 -175° | 6.3 |

## Fc1ccncc1/C=N\c1ccccc1

| conformer | shape | energy above the lowest (kJ/mol) |
| --- | --- | --- |
| 1 | C6-C7-C8-N9 -36°; C8-N9-C10-C11 -62° | 0.0 |
| 2 | C6-C7-C8-N9 -134°; C8-N9-C10-C11 -129° | 3.2 |

## Fc1ccnn1C(F)F

| conformer | shape | energy above the lowest (kJ/mol) |
| --- | --- | --- |
| 1 | N5-N6-C7-F8 121° | 0.0 |
| 2 | N5-N6-C7-F8 -59° | 6.4 |

## Fc1ccoc1S[C@@H]1CC[C@@H]1OC(F)(F)F

| conformer | shape | energy above the lowest (kJ/mol) |
| --- | --- | --- |
| 1 | O5-C6-S7-C8 -79°; C6-S7-C8-C9 49°; C10-C11-O12-C13 163°; C11-O12-C13-F14 53° | 0.0 |
| 2 | O5-C6-S7-C8 -78°; C6-S7-C8-C9 49°; C10-C11-O12-C13 83°; C11-O12-C13-F14 63° | 2.9 |
| 3 | O5-C6-S7-C8 89°; C6-S7-C8-C9 41°; C10-C11-O12-C13 73°; C11-O12-C13-F14 58° | 3.8 |
| 4 | O5-C6-S7-C8 -84°; C6-S7-C8-C9 40°; C10-C11-O12-C13 99°; C11-O12-C13-F14 -175° | 4.8 |
| 5 | O5-C6-S7-C8 79°; C6-S7-C8-C9 169°; C10-C11-O12-C13 99°; C11-O12-C13-F14 -57° | 6.8 |

## Fc1ccoc1S[C@@H]1CC[C@H]1OC(F)(F)F

| conformer | shape | energy above the lowest (kJ/mol) |
| --- | --- | --- |
| 1 | O5-C6-S7-C8 89°; C6-S7-C8-C9 55°; C10-C11-O12-C13 -89°; C11-O12-C13-F14 176° | 0.0 |
| 2 | O5-C6-S7-C8 81°; C6-S7-C8-C9 160°; C10-C11-O12-C13 -93°; C11-O12-C13-F14 175° | 2.9 |
| 3 | O5-C6-S7-C8 -82°; C6-S7-C8-C9 164°; C10-C11-O12-C13 -88°; C11-O12-C13-F14 57° | 2.9 |
| 4 | O5-C6-S7-C8 79°; C6-S7-C8-C9 -79°; C10-C11-O12-C13 -90°; C11-O12-C13-F14 176° | 8.5 |
| 5 | O5-C6-S7-C8 89°; C6-S7-C8-C9 169°; C10-C11-O12-C13 75°; C11-O12-C13-F14 70° | 12.1 |